Computed enthalpies of isomers (gas phase, 298.15 K)

**C15H22N4O2 (±1.3 kJ/mol)**

isomer	ΔH relative to the lowest isomer listed (kJ/mol)
CC(=O)N[C@H]1C[C@H](CNN)N(C)c2c(C(C)=O)cccc21	0.0
CC(=O)N[C@H]1C[C@@H](CNN)N(C)c2c(C(C)=O)cccc21	1.6

**C12H15FO (±1 kJ/mol)**

isomer	ΔH relative to the lowest isomer listed (kJ/mol)
OC[C@H]1CC[C@@H](c2ccc(F)cc2)C1	0.0
OC[C@H]1CC[C@H](c2ccc(F)cc2)C1	0.2

**C7H17NO3Si (±2 kJ/mol)**

isomer	ΔH relative to the lowest isomer listed (kJ/mol)
CC(=O)NC(O)(O)C[Si](C)(C)C	0.0
CC(=O)NCC(O)(O)[Si](C)(C)C	48.4
C[Si](C)(C)[C@H](O)[C@@H](O)CC(N)=O	53.6
CO[C@](O)(CC(N)=O)[Si](C)(C)C	82.0

**C17H19N (±1.2 kJ/mol)**

isomer	ΔH relative to the lowest isomer listed (kJ/mol)
Nc1ccc([C@H]2CC[C@@H]2Cc2ccccc2)cc1	0.0
Nc1ccc([C@H]2CC[C@H]2Cc2ccccc2)cc1	5.8

**C4H6F3NO2 (±0.8 kJ/mol)**

isomer	ΔH relative to the lowest isomer listed (kJ/mol)
N/C=C\[C@H](O)OC(F)(F)F	0.0
N/C=C/[C@H](O)OC(F)(F)F	3.3

**C14H17F3 (±3 kJ/mol)**

isomer	ΔH relative to the lowest isomer listed (kJ/mol)
CC[C@H]1CC[C@@H](c2ccc(C(F)(F)F)cc2)C1	0.0
FC(F)(F)c1ccc(CCCC2CCC2)cc1	83.6

**C14H20N6 (±1.3 kJ/mol)**

isomer	ΔH relative to the lowest isomer listed (kJ/mol)
CN(c1[nH]nc2nccnc12)[C@H]1CC[C@H]2CCC[C@H]2N1	0.0
CN(c1[nH]nc2nccnc12)[C@H]1CC[C@@H]2CCC[C@H]2N1	4.2
CN(c1[nH]nc2nccnc12)[C@H]1CC[C@@H]2CCC[C@@H]2N1	16.1
CN(c1[nH]nc2nccnc12)[C@H]1CC[C@H]2CCC[C@@H]2N1	26.5

**C12H9NO (±1 kJ/mol)**

isomer	ΔH relative to the lowest isomer listed (kJ/mol)
N#Cc1ccc(/C=C/C=C/C=O)cc1	0.0
N#Cc1ccc(/C=C/C=C\C=O)cc1	9.6
N#Cc1ccc(/C=C\C=C\C=O)cc1	11.3
N#Cc1ccc(/C=C\C=C/C=O)cc1	23.1